**Calculated effects of one substituent (isolated molecules, 298.15 K, ±0.03 eV)**

Bond dissociation enthalpy:

substituent,molecule,product,bond dissociation enthalpy (eV)
4-chlorophenyl,CN(Cc1ccco1)C(=O)Cc1ccc(Cl)cc1,CN([C]=O)Cc1ccco1 + [CH2]c1ccc(Cl)cc1,3.227
mercapto,CN(Cc1ccco1)C(=O)CS,CN([C]=O)Cc1ccco1 + [CH2]S,3.421
oxiranyl,CN(Cc1ccco1)C(=O)CC1CO1,CN([C]=O)Cc1ccco1 + [CH2]C1CO1,3.634
ethyl,CCCC(=O)N(C)Cc1ccco1,[CH2]CC + CN([C]=O)Cc1ccco1,3.720
H,CC(=O)N(C)Cc1ccco1,[CH3] + CN([C]=O)Cc1ccco1,3.750
difluoromethyl,CN(Cc1ccco1)C(=O)CC(F)F,CN([C]=O)Cc1ccco1 + [CH2]C(F)F,3.777
2-hydroxyethyl,CN(Cc1ccco1)C(=O)CCCO,CN([C]=O)Cc1ccco1 + [CH2]CCO,3.878

Deprotonation enthalpy:

substituent,molecule,product,deprotonation enthalpy (eV)
nitro,O=CCC(O)C[N+](=O)[O-],O=CCC(O)[CH-][N+](=O)[O-],14.793
acetyl,CC(=O)CC(O)CC=O,CC(=O)[CH-]C(O)CC=O,15.197
carboxy,O=CCC(O)CC(=O)O,O=CCC(O)[CH-]C(=O)O,15.342
methylsulfonyl,CS(=O)(=O)CC(O)CC=O,CS(=O)(=O)[CH-]C(O)CC=O,15.415
methoxycarbonyl,COC(=O)CC(O)CC=O,COC(=O)[CH-]C(O)CC=O,15.512
cyano,N#CCC(O)CC=O,N#C[CH-]C(O)CC=O,15.558
carbamoyl,NC(=O)CC(O)CC=O,NC(=O)[CH-]C(O)CC=O,15.610

substituent,molecule,product,deprotonation enthalpy (eV)
4-(trifluoromethyl)phenyl,COCCC(=O)Cc1ccc(C(F)(F)F)cc1,COCCC(=O)[CH-]c1ccc(C(F)(F)F)cc1,14.673
4-methylphenyl,COCCC(=O)Cc1ccc(C)cc1,COCCC(=O)[CH-]c1ccc(C)cc1,15.098
propynyl,CC#CCC(=O)CCOC,CC#C[CH-]C(=O)CCOC,15.217
oxiranyl,COCCC(=O)CC1CO1,COCCC(=O)[CH-]C1CO1,15.349
hydroxymethyl,COCCC(=O)CCO,COCCC(=O)[CH-]CO,15.457
hydroxy,COCCC(=O)CO,COCCC(=O)[CH-]O,15.577
methyl,CCC(=O)CCOC,C[CH-]C(=O)CCOC,15.843
H,COCCC(C)=O,[CH2-]C(=O)CCOC,15.858